Calculated bonds broken and formed (gas phase, 298.15 K, bond dissociation enthalpies in kcal/mol, machine-learned potential, ±0.5 kcal/mol)

O=C(CBr)OCc1ccncc1 + [H][H] -> CC(=O)OCc1ccncc1 + Br: ΔH -18.7 kcal/mol
  broken: C-Br in O=C(CBr)OCc1ccncc1 63.0, H-H in [H][H] 104.1
  formed: C-H in CC(=O)OCc1ccncc1 98.6, Br-H in Br 87.2